Reaction enthalpies from bond strengths, computed (isolated molecules, 298.15 K, bond dissociation enthalpies in kcal/mol, from a machine-learned potential, ±0.5 kcal/mol)

COc1ccc(C=C[N+](=O)[O-])cc1 + C (methane) → COC (dimethyl ether) + O=[N+]([O-])C=Cc1ccccc1
Broken: O-C in COc1ccc(C=C[N+](=O)[O-])cc1 103.2, C-H in C (methane) 104.7
Formed: O-C in COC (dimethyl ether) 83.5, C-H in O=[N+]([O-])C=Cc1ccccc1 113.2
ΔH = 207.9 - 196.7 = 11.2 kcal/mol

CP(C)(=O)C=CC(=O)O + [H][H] (hydrogen) → CP(C)(=O)C=CC=O + O (water)
Broken: C-O in CP(C)(=O)C=CC(=O)O 104.8, H-H in [H][H] (hydrogen) 104.1
Formed: C-H in CP(C)(=O)C=CC=O 85.7, O-H in O (water) 118.6
ΔH = 208.9 - 204.3 = 4.6 kcal/mol